## Deprotonation enthalpies (calculated, isolated molecules, 298.15 K, ±0.5 kcal/mol)

### CC(=O)c1ccnc(C(N)=O)n1

| ion formed | atom | deprotonation enthalpy (kcal/mol) |
| --- | --- | --- |
| [CH2-]C(=O)c1ccnc(C(N)=O)n1 | C | 349.2 |
| CC(=O)c1ccnc(C([NH-])=O)n1 | N | 357.1 |

### NC1CCCC(F)C1

| ion formed | atom | deprotonation enthalpy (kcal/mol) |
| --- | --- | --- |
| [NH-]C1CCCC(F)C1 | N | 389.2 |

### O=CC1NC1c1ccccc1

| ion formed | atom | deprotonation enthalpy (kcal/mol) |
| --- | --- | --- |
| O=CC1[N-]C1c1ccccc1 | N | 365.7 |
| O=C[C-]1NC1c1ccccc1 | C | 372.1 |

### CC(=O)NCOC(=O)NCC(=O)O

| ion formed | atom | deprotonation enthalpy (kcal/mol) |
| --- | --- | --- |
| CC(=O)NCOC(=O)NCC(=O)[O-] | O | 328.6 |
| CC(=O)NCOC(=O)[N-]CC(=O)O | N | 333.6 |
| CC(=O)[N-]COC(=O)NCC(=O)O | N | 347.3 |
| CC(=O)NCOC(=O)N[CH-]C(=O)O | C | 353.5 |
| [CH2-]C(=O)NCOC(=O)NCC(=O)O | C | 364.1 |

### O=C(Cc1cccs1)Oc1ccccc1

| ion formed | atom | deprotonation enthalpy (kcal/mol) |
| --- | --- | --- |
| O=C([CH-]c1cccs1)Oc1ccccc1 | C | 343.4 |

### C#Cc1cc(S(C)(=O)=O)ccn1

| ion formed | atom | deprotonation enthalpy (kcal/mol) |
| --- | --- | --- |
| C#Cc1cc(S([CH2-])(=O)=O)ccn1 | C | 353.7 |
| [C-]#Cc1cc(S(C)(=O)=O)ccn1 | C | 360.1 |

### OCCc1cccc(CO)c1

| ion formed | atom | deprotonation enthalpy (kcal/mol) |
| --- | --- | --- |
| [O-]Cc1cccc(CCO)c1 | O | 365.8 |
| [O-]CCc1cccc(CO)c1 | O | 365.8 |

### CCOCC(C)c1cc[nH]n1

| ion formed | atom | deprotonation enthalpy (kcal/mol) |
| --- | --- | --- |
| CCOCC(C)c1cc[n-]n1 | N | 351.7 |

### COC(=O)C1CCN(C(C)(C)C)CC1

| ion formed | atom | deprotonation enthalpy (kcal/mol) |
| --- | --- | --- |
| COC(=O)[C-]1CCN(C(C)(C)C)CC1 | C | 370.7 |

### CC(=O)OCOc1cccc(C#N)c1

| ion formed | atom | deprotonation enthalpy (kcal/mol) |
| --- | --- | --- |
| [CH2-]C(=O)OCOc1cccc(C#N)c1 | C | 354.4 |